Computed effects of one substituent (gas phase, 298.15 K, machine-learned potential, ±0.02 eV)

Addition of methanol to the carbonyl group with CO:

substituent: molecule, product, reaction enthalpy (eV)
- difluoromethyl: CN(C)CC(=O)C(F)F, COC(O)(CN(C)C)C(F)F, -0.719
- H: CN(C)CC=O, COC(O)CN(C)C, -0.630
- chloromethyl: CN(C)CC(=O)CCl, COC(O)(CCl)CN(C)C, -0.597
- cyanomethyl: CN(C)CC(=O)CC#N, COC(O)(CC#N)CN(C)C, -0.567
- propargyl: C#CCC(=O)CN(C)C, C#CCC(O)(CN(C)C)OC, -0.557
- 4-(trifluoromethyl)phenyl: CN(C)CC(=O)c1ccc(C(F)(F)F)cc1, COC(O)(CN(C)C)c1ccc(C(F)(F)F)cc1, -0.535
- allyl: C=CCC(=O)CN(C)C, C=CCC(O)(CN(C)C)OC, -0.529
- aminomethyl: CN(C)CC(=O)CN, COC(O)(CN)CN(C)C, -0.516
- carboxymethyl: CN(C)CC(=O)CC(=O)O, COC(O)(CC(=O)O)CN(C)C, -0.505
- benzyl: CN(C)CC(=O)Cc1ccccc1, COC(O)(Cc1ccccc1)CN(C)C, -0.484
- vinyl: C=CC(=O)CN(C)C, C=CC(O)(CN(C)C)OC, -0.457
- 2-hydroxyethyl: CN(C)CC(=O)CCO, COC(O)(CCO)CN(C)C, -0.353

Bond dissociation enthalpy:

substituent: molecule, product, bond dissociation enthalpy (eV)
- amino: N#CN1CCC(N)C1, N#CN1[CH]CC(N)C1 + [H], 4.019
- dimethylamino: CN(C)C1CCN(C#N)C1, CN(C)C1C[CH]N(C#N)C1 + [H], 4.021
- benzyl: N#CN1CCC(Cc2ccccc2)C1, N#CN1[CH]CC(Cc2ccccc2)C1 + [H], 4.028
- H: N#CN1CCCC1, N#CN1[CH]CCC1 + [H], 4.032
- tert-butyl: CC(C)(C)C1CCN(C#N)C1, CC(C)(C)C1C[CH]N(C#N)C1 + [H], 4.038
- ethynyl: C#CC1CCN(C#N)C1, C#CC1C[CH]N(C#N)C1 + [H], 4.038
- methoxycarbonyl: COC(=O)C1CCN(C#N)C1, COC(=O)C1C[CH]N(C#N)C1 + [H], 4.044
- formyl: N#CN1CCC(C=O)C1, N#CN1[CH]CC(C=O)C1 + [H], 4.044
- acetyl: CC(=O)C1CCN(C#N)C1, CC(=O)C1C[CH]N(C#N)C1 + [H], 4.062
- acetoxy: CC(=O)OC1CCN(C#N)C1, CC(=O)OC1C[CH]N(C#N)C1 + [H], 4.073
- fluoro: N#CN1CCC(F)C1, N#CN1[CH]CC(F)C1 + [H], 4.081
- methoxy: COC1CCN(C#N)C1, COC1C[CH]N(C#N)C1 + [H], 4.084